**Calculated effects of one substituent (isolated molecules, 298.15 K, machine-learned potential, ±0.03 eV)**

Bond dissociation enthalpy

| substituent | molecule | product | bond dissociation enthalpy (eV) |
| --- | --- | --- | --- |
| dimethylamino | CN(C)CCCc1ccc([N+](=O)[O-])cc1 | [CH2]N(C)C + [CH2]Cc1ccc([N+](=O)[O-])cc1 | 3.603 |
| amino | NCCCc1ccc([N+](=O)[O-])cc1 | [CH2]N + [CH2]Cc1ccc([N+](=O)[O-])cc1 | 3.626 |
| formyl | O=CCCCc1ccc([N+](=O)[O-])cc1 | [CH2]C=O + [CH2]Cc1ccc([N+](=O)[O-])cc1 | 3.628 |
| cyano | N#CCCCc1ccc([N+](=O)[O-])cc1 | [CH2]C#N + [CH2]Cc1ccc([N+](=O)[O-])cc1 | 3.659 |
| carbamoyl | NC(=O)CCCc1ccc([N+](=O)[O-])cc1 | [CH2]C(N)=O + [CH2]Cc1ccc([N+](=O)[O-])cc1 | 3.816 |
| H | CCCc1ccc([N+](=O)[O-])cc1 | [CH3] + [CH2]Cc1ccc([N+](=O)[O-])cc1 | 3.914 |

Hydrolysis of the C(=O)-O bond with O

| substituent | molecule | product | reaction enthalpy (eV) |
| --- | --- | --- | --- |
| formyl | O=CCOC(=O)NCF | O=C(O)NCF + O=CCO | -0.030 |
| nitro | O=C(NCF)OC[N+](=O)[O-] | O=C(O)NCF + O=[N+]([O-])CO | -0.010 |
| fluoro | O=C(NCF)OCF | O=C(O)NCF + OCF | -0.004 |
| carboxy | O=C(O)COC(=O)NCF | O=C(O)CO + O=C(O)NCF | 0.023 |
| trifluoromethyl | O=C(NCF)OCC(F)(F)F | O=C(O)NCF + OCC(F)(F)F | 0.056 |
| carbamoyl | NC(=O)COC(=O)NCF | NC(=O)CO + O=C(O)NCF | 0.057 |
| ethyl | CCCOC(=O)NCF | CCCO + O=C(O)NCF | 0.153 |
| isopropyl | CC(C)COC(=O)NCF | CC(C)CO + O=C(O)NCF | 0.189 |

Proton affinity

| substituent | molecule | product | proton affinity (eV) |
| --- | --- | --- | --- |
| 4-cyanophenyl | CSCC(=O)SCc1ccc(C#N)cc1 | CSCC(=O)[SH+]Cc1ccc(C#N)cc1 | 8.198 |
| methylsulfonyl | CSCC(=O)SCS(C)(=O)=O | CSCC(=O)[SH+]CS(C)(=O)=O | 8.258 |
| H | CSCC(=O)SC | CSCC(=O)[SH+]C | 8.299 |
| 2-hydroxyethyl | CSCC(=O)SCCCO | CSCC(=O)[SH+]CCCO | 8.417 |
| 4-chlorophenyl | CSCC(=O)SCc1ccc(Cl)cc1 | CSCC(=O)[SH+]Cc1ccc(Cl)cc1 | 8.454 |
| methoxymethyl | COCCSC(=O)CSC | COCC[SH+]C(=O)CSC | 8.479 |
| cyclopropyl | CSCC(=O)SCC1CC1 | CSCC(=O)[SH+]CC1CC1 | 8.492 |
| carboxymethyl | CSCC(=O)SCCC(=O)O | CSCC(=O)[SH+]CCC(=O)O | 8.496 |